**Bond strengths of O=C(O)CC(O)S (calculated, gas phase, 298.15 K, from a machine-learned potential, ±0.4 kcal/mol)**

| bond | radicals formed | bond dissociation enthalpy (kcal/mol) |
| --- | --- | --- |
| O-H | [O]C(=O)CC(O)S + hydrogen atom, [H] | 111.3 |
| C-O | O=[C]CC(O)S + hydroxyl radical, [OH] | 110.7 |
| O-H | [O]C(S)CC(=O)O + hydrogen atom, [H] | 105.9 |
| C-H | O=C(O)[CH]C(O)S + hydrogen atom, [H] | 93.9 |
| C-C | O=[C]O + [CH2]C(O)S | 92.6 |
| C-O | O=C(O)C[CH]S + hydroxyl radical, [OH] | 92.0 |
| C-H | O=C(O)C[C](O)S + hydrogen atom, [H] | 92.0 |
| S-H | O=C(O)CC(O)[S] + hydrogen atom, [H] | 88.0 |
| C-C | [CH2]C(=O)O + O[CH]S | 80.9 |
| C-S | O=C(O)C[CH]O + sulfanyl radical, [SH] | 70.7 |